# Calculated tautomers (gas phase, 298.15 K, ±3 kJ/mol)

| tautomer A | tautomer B | ΔH (A to B) (kJ/mol) | ΔG (A to B) (kJ/mol) | B at equilibrium (%) |
| --- | --- | --- | --- | --- |
| Oc1cccc(OCc2ccccc2)c1 | O=C1C=CC=C(OCc2ccccc2)C1 | 60.4 | 57.2 | <1 |